# Bonds broken and formed (calculated, gas phase, 298.15 K, bond dissociation enthalpies in kJ/mol, machine-learned potential, ±2 kJ/mol)

CN(C)C(N)CCl + F -> FCCl + CN(C)CN; broken C-C in CN(C)C(N)CCl 340, F-H in F 570; formed C-F in FCCl 459, C-H in CN(C)CN 386; ΔH 910 - 845 = 65 kJ/mol

N#CCOc1cccc(CN)c1 + S -> NCc1cccc(S)c1 + N#CCO; broken C-O in N#CCOc1cccc(CN)c1 432, S-H in S 380; formed C-S in NCc1cccc(S)c1 367, O-H in N#CCO 449; ΔH 812 - 816 = -4 kJ/mol

CCC(N)C(=O)OCN + [H][H] -> CCC(N)C=O + NCO; broken C-O in CCC(N)C(=O)OCN 419, H-H in [H][H] 435; formed C-H in CCC(N)C=O 372, O-H in NCO 438; ΔH 854 - 810 = 44 kJ/mol